# Reaction enthalpies from bond strengths, computed (isolated molecules, 298.15 K, bond dissociation enthalpies in kJ/mol, from a machine-learned potential, ±3 kJ/mol)

CC(=O)Nc1cnc(Cc2ccccc2)nc1 + O → CO + O=CNc1cnc(Cc2ccccc2)nc1
Broken: C-C in CC(=O)Nc1cnc(Cc2ccccc2)nc1 372.1, O-H in O 496.4
Formed: C-O in CO 384.1, C-H in O=CNc1cnc(Cc2ccccc2)nc1 396.1
ΔH = 868.5 - 780.2 = 88.3 kJ/mol

CC(=O)Nc1cnc(N(C)C)nc1 + Cl → CN(C)c1ncc(Cl)cn1 + CC(N)=O
Broken: C-N in CC(=O)Nc1cnc(N(C)C)nc1 459.9, Cl-H in Cl 431.1
Formed: C-Cl in CN(C)c1ncc(Cl)cn1 409.9, N-H in CC(N)=O 466.9
ΔH = 891.0 - 876.8 = 14.2 kJ/mol